Calculated effects of one substituent (isolated molecules, 298.15 K, from a machine-learned potential, ±0.5 kcal/mol):

Bond dissociation enthalpy

{"substituent": "chloro", "molecule": "CC(O)C(=O)OCCl", "product": "CC(O)[C]=O + [O]CCl", "bond_dissociation_enthalpy_kcal_per_mol": 97.2}
{"substituent": "acetoxy", "molecule": "CC(=O)OCOC(=O)C(C)O", "product": "CC(=O)OC[O] + CC(O)[C]=O", "bond_dissociation_enthalpy_kcal_per_mol": 97.6}
{"substituent": "methoxy", "molecule": "COCOC(=O)C(C)O", "product": "COC[O] + CC(O)[C]=O", "bond_dissociation_enthalpy_kcal_per_mol": 98.0}
{"substituent": "carbamoyl", "molecule": "CC(O)C(=O)OCC(N)=O", "product": "CC(O)[C]=O + NC(=O)C[O]", "bond_dissociation_enthalpy_kcal_per_mol": 98.7}
{"substituent": "nitro", "molecule": "CC(O)C(=O)OC[N+](=O)[O-]", "product": "CC(O)[C]=O + [O]C[N+](=O)[O-]", "bond_dissociation_enthalpy_kcal_per_mol": 99.5}
{"substituent": "hydroxy", "molecule": "CC(O)C(=O)OCO", "product": "CC(O)[C]=O + [O]CO", "bond_dissociation_enthalpy_kcal_per_mol": 100.0}
{"substituent": "acetyl", "molecule": "CC(=O)COC(=O)C(C)O", "product": "CC(=O)C[O] + CC(O)[C]=O", "bond_dissociation_enthalpy_kcal_per_mol": 100.5}
{"substituent": "cyano", "molecule": "CC(O)C(=O)OCC#N", "product": "CC(O)[C]=O + N#CC[O]", "bond_dissociation_enthalpy_kcal_per_mol": 100.6}
{"substituent": "tert-butyl", "molecule": "CC(O)C(=O)OCC(C)(C)C", "product": "CC(O)[C]=O + CC(C)(C)C[O]", "bond_dissociation_enthalpy_kcal_per_mol": 101.0}
{"substituent": "aminomethyl", "molecule": "CC(O)C(=O)OCCN", "product": "CC(O)[C]=O + NCC[O]", "bond_dissociation_enthalpy_kcal_per_mol": 101.1}
{"substituent": "formyl", "molecule": "CC(O)C(=O)OCC=O", "product": "CC(O)[C]=O + [O]CC=O", "bond_dissociation_enthalpy_kcal_per_mol": 101.1}
{"substituent": "cyclopropyl", "molecule": "CC(O)C(=O)OCC1CC1", "product": "CC(O)[C]=O + [O]CC1CC1", "bond_dissociation_enthalpy_kcal_per_mol": 101.3}
{"substituent": "vinyl", "molecule": "C=CCOC(=O)C(C)O", "product": "C=CC[O] + CC(O)[C]=O", "bond_dissociation_enthalpy_kcal_per_mol": 101.4}
{"substituent": "H", "molecule": "COC(=O)C(C)O", "product": "C[O] + CC(O)[C]=O", "bond_dissociation_enthalpy_kcal_per_mol": 101.4}
{"substituent": "isopropyl", "molecule": "CC(C)COC(=O)C(C)O", "product": "CC(C)C[O] + CC(O)[C]=O", "bond_dissociation_enthalpy_kcal_per_mol": 101.5}
{"substituent": "ethyl", "molecule": "CCCOC(=O)C(C)O", "product": "CCC[O] + CC(O)[C]=O", "bond_dissociation_enthalpy_kcal_per_mol": 101.6}
{"substituent": "methyl", "molecule": "CCOC(=O)C(C)O", "product": "CC[O] + CC(O)[C]=O", "bond_dissociation_enthalpy_kcal_per_mol": 101.6}
{"substituent": "dimethylamino", "molecule": "CC(O)C(=O)OCN(C)C", "product": "CC(O)[C]=O + CN(C)C[O]", "bond_dissociation_enthalpy_kcal_per_mol": 101.7}
{"substituent": "amino", "molecule": "CC(O)C(=O)OCN", "product": "CC(O)[C]=O + NC[O]", "bond_dissociation_enthalpy_kcal_per_mol": 102.0}
{"substituent": "methoxycarbonyl", "molecule": "COC(=O)COC(=O)C(C)O", "product": "COC(=O)C[O] + CC(O)[C]=O", "bond_dissociation_enthalpy_kcal_per_mol": 103.1}

{"substituent": "dimethylamino", "molecule": "CSc1ccc2ccc(N(C)C)cc2n1", "product": "CSc1ccc2c[c]c(N(C)C)cc2n1 + [H]", "bond_dissociation_enthalpy_kcal_per_mol": 111.2}
{"substituent": "tert-butyl", "molecule": "CSc1ccc2ccc(C(C)(C)C)cc2n1", "product": "CSc1ccc2c[c]c(C(C)(C)C)cc2n1 + [H]", "bond_dissociation_enthalpy_kcal_per_mol": 111.7}
{"substituent": "carbamoyl", "molecule": "CSc1ccc2ccc(C(N)=O)cc2n1", "product": "CSc1ccc2c[c]c(C(N)=O)cc2n1 + [H]", "bond_dissociation_enthalpy_kcal_per_mol": 112.1}
{"substituent": "cyclopropyl", "molecule": "CSc1ccc2ccc(C3CC3)cc2n1", "product": "CSc1ccc2c[c]c(C3CC3)cc2n1 + [H]", "bond_dissociation_enthalpy_kcal_per_mol": 112.4}
{"substituent": "phenyl", "molecule": "CSc1ccc2ccc(-c3ccccc3)cc2n1", "product": "CSc1ccc2c[c]c(-c3ccccc3)cc2n1 + [H]", "bond_dissociation_enthalpy_kcal_per_mol": 112.9}
{"substituent": "acetyl", "molecule": "CSc1ccc2ccc(C(C)=O)cc2n1", "product": "CSc1ccc2c[c]c(C(C)=O)cc2n1 + [H]", "bond_dissociation_enthalpy_kcal_per_mol": 113.3}
{"substituent": "mercapto", "molecule": "CSc1ccc2ccc(S)cc2n1", "product": "CSc1ccc2c[c]c(S)cc2n1 + [H]", "bond_dissociation_enthalpy_kcal_per_mol": 113.5}
{"substituent": "acetamido", "molecule": "CSc1ccc2ccc(NC(C)=O)cc2n1", "product": "CSc1ccc2c[c]c(NC(C)=O)cc2n1 + [H]", "bond_dissociation_enthalpy_kcal_per_mol": 113.5}
{"substituent": "amino", "molecule": "CSc1ccc2ccc(N)cc2n1", "product": "CSc1ccc2c[c]c(N)cc2n1 + [H]", "bond_dissociation_enthalpy_kcal_per_mol": 113.5}
{"substituent": "methylthio", "molecule": "CSc1ccc2ccc(SC)nc2c1", "product": "CSc1[c]cc2ccc(SC)nc2c1 + [H]", "bond_dissociation_enthalpy_kcal_per_mol": 113.8}
{"substituent": "hydroxymethyl", "molecule": "CSc1ccc2ccc(CO)cc2n1", "product": "CSc1ccc2c[c]c(CO)cc2n1 + [H]", "bond_dissociation_enthalpy_kcal_per_mol": 113.9}
{"substituent": "acetoxy", "molecule": "CSc1ccc2ccc(OC(C)=O)cc2n1", "product": "CSc1ccc2c[c]c(OC(C)=O)cc2n1 + [H]", "bond_dissociation_enthalpy_kcal_per_mol": 114.3}
{"substituent": "ethynyl", "molecule": "C#Cc1ccc2ccc(SC)nc2c1", "product": "C#Cc1[c]cc2ccc(SC)nc2c1 + [H]", "bond_dissociation_enthalpy_kcal_per_mol": 114.4}
{"substituent": "methoxy", "molecule": "COc1ccc2ccc(SC)nc2c1", "product": "COc1[c]cc2ccc(SC)nc2c1 + [H]", "bond_dissociation_enthalpy_kcal_per_mol": 114.5}
{"substituent": "bromo", "molecule": "CSc1ccc2ccc(Br)cc2n1", "product": "CSc1ccc2c[c]c(Br)cc2n1 + [H]", "bond_dissociation_enthalpy_kcal_per_mol": 114.5}
{"substituent": "trifluoromethyl", "molecule": "CSc1ccc2ccc(C(F)(F)F)cc2n1", "product": "CSc1ccc2c[c]c(C(F)(F)F)cc2n1 + [H]", "bond_dissociation_enthalpy_kcal_per_mol": 114.6}
{"substituent": "carboxy", "molecule": "CSc1ccc2ccc(C(=O)O)cc2n1", "product": "CSc1ccc2c[c]c(C(=O)O)cc2n1 + [H]", "bond_dissociation_enthalpy_kcal_per_mol": 114.7}
{"substituent": "chloro", "molecule": "CSc1ccc2ccc(Cl)cc2n1", "product": "CSc1ccc2c[c]c(Cl)cc2n1 + [H]", "bond_dissociation_enthalpy_kcal_per_mol": 114.9}
{"substituent": "cyano", "molecule": "CSc1ccc2ccc(C#N)cc2n1", "product": "CSc1ccc2c[c]c(C#N)cc2n1 + [H]", "bond_dissociation_enthalpy_kcal_per_mol": 115.0}
{"substituent": "fluoro", "molecule": "CSc1ccc2ccc(F)cc2n1", "product": "CSc1ccc2c[c]c(F)cc2n1 + [H]", "bond_dissociation_enthalpy_kcal_per_mol": 115.6}

Loss of hydrogen from the alcohol

{"substituent": "tert-butyl", "molecule": "CC(C)(C)CC(O)O", "product": "CC(C)(C)CC(=O)O + [H][H]", "reaction_enthalpy_kcal_per_mol": 0.2}
{"substituent": "ethyl", "molecule": "CCCC(O)O", "product": "CCCC(=O)O + [H][H]", "reaction_enthalpy_kcal_per_mol": 1.2}
{"substituent": "silyl", "molecule": "OC(O)C[SiH3]", "product": "O=C(O)C[SiH3] + [H][H]", "reaction_enthalpy_kcal_per_mol": 1.4}
{"substituent": "H", "molecule": "CC(O)O", "product": "CC(=O)O + [H][H]", "reaction_enthalpy_kcal_per_mol": 1.5}
{"substituent": "benzyl", "molecule": "OC(O)CCc1ccccc1", "product": "O=C(O)CCc1ccccc1 + [H][H]", "reaction_enthalpy_kcal_per_mol": 1.7}
{"substituent": "allyl", "molecule": "C=CCCC(O)O", "product": "C=CCCC(=O)O + [H][H]", "reaction_enthalpy_kcal_per_mol": 1.9}
{"substituent": "carboxymethyl", "molecule": "O=C(O)CCC(O)O", "product": "O=C(O)CCC(=O)O + [H][H]", "reaction_enthalpy_kcal_per_mol": 2.3}
{"substituent": "propargyl", "molecule": "C#CCCC(O)O", "product": "C#CCCC(=O)O + [H][H]", "reaction_enthalpy_kcal_per_mol": 2.4}
{"substituent": "2-oxopropyl", "molecule": "CC(=O)CCC(O)O", "product": "CC(=O)CCC(=O)O + [H][H]", "reaction_enthalpy_kcal_per_mol": 2.6}
{"substituent": "fluoromethyl", "molecule": "OC(O)CCF", "product": "O=C(O)CCF + [H][H]", "reaction_enthalpy_kcal_per_mol": 3.3}
{"substituent": "aminomethyl", "molecule": "NCCC(O)O", "product": "NCCC(=O)O + [H][H]", "reaction_enthalpy_kcal_per_mol": 3.7}
{"substituent": "phenyl", "molecule": "OC(O)Cc1ccccc1", "product": "O=C(O)Cc1ccccc1 + [H][H]", "reaction_enthalpy_kcal_per_mol": 3.9}
{"substituent": "4-methoxyphenyl", "molecule": "COc1ccc(CC(O)O)cc1", "product": "COc1ccc(CC(=O)O)cc1 + [H][H]", "reaction_enthalpy_kcal_per_mol": 3.9}
{"substituent": "trifluoromethyl", "molecule": "OC(O)CC(F)(F)F", "product": "O=C(O)CC(F)(F)F + [H][H]", "reaction_enthalpy_kcal_per_mol": 4.0}
{"substituent": "acetoxy", "molecule": "CC(=O)OCC(O)O", "product": "CC(=O)OCC(=O)O + [H][H]", "reaction_enthalpy_kcal_per_mol": 4.6}
{"substituent": "acetamido", "molecule": "CC(=O)NCC(O)O", "product": "CC(=O)NCC(=O)O + [H][H]", "reaction_enthalpy_kcal_per_mol": 4.7}
{"substituent": "ethynyl", "molecule": "C#CCC(O)O", "product": "C#CCC(=O)O + [H][H]", "reaction_enthalpy_kcal_per_mol": 4.9}
{"substituent": "phenoxy", "molecule": "OC(O)COc1ccccc1", "product": "O=C(O)COc1ccccc1 + [H][H]", "reaction_enthalpy_kcal_per_mol": 5.1}
{"substituent": "carboxy", "molecule": "O=C(O)CC(O)O", "product": "O=C(O)CC(=O)O + [H][H]", "reaction_enthalpy_kcal_per_mol": 6.3}
{"substituent": "nitro", "molecule": "O=[N+]([O-])CC(O)O", "product": "O=C(O)C[N+](=O)[O-] + [H][H]", "reaction_enthalpy_kcal_per_mol": 7.9}